**Effects of one substituent (calculated, gas phase, 298.15 K, machine-learned potential, ±0.5 kcal/mol)**

**Bond dissociation enthalpy**

substituent	molecule	product	bond dissociation enthalpy (kcal/mol)
ethynyl	C#CCC(C)(O)C#N	C#C[CH2] + C[C](O)C#N	66.5
chloro	CC(O)(C#N)CCl	C[C](O)C#N + [CH2]Cl	75.3
phenoxy	CC(O)(C#N)COc1ccccc1	C[C](O)C#N + [CH2]Oc1ccccc1	75.7
isopropyl	CC(C)CC(C)(O)C#N	[CH2]C(C)C + C[C](O)C#N	76.0
H	CC(C)(O)C#N	[CH3] + C[C](O)C#N	77.8

substituent	molecule	product	bond dissociation enthalpy (kcal/mol)
2-furyl	C#CCCN(C=O)Cc1ccco1	C#CCC[N]C=O + [CH2]c1ccco1	78.0
4-aminophenyl	C#CCCN(C=O)Cc1ccc(N)cc1	C#CCC[N]C=O + [CH2]c1ccc(N)cc1	82.0
H	C#CCCN(C)C=O	C#CCC[N]C=O + [CH3]	93.1
allyl	C#CCCN(C=O)CCC=C	C#CCC[N]C=O + [CH2]CC=C	94.8
hydroxy	C#CCCN(C=O)CO	C#CCC[N]C=O + [CH2]O	95.7

**Deprotonation enthalpy**

substituent	molecule	product	deprotonation enthalpy (kcal/mol)
nitro	O=C1CC(C2CC2)CN1[N+](=O)[O-]	O=C1[CH-]C(C2CC2)CN1[N+](=O)[O-]	351.0
methylsulfonyl	CS(=O)(=O)N1CC(C2CC2)CC1=O	CS(=O)(=O)N1CC(C2CC2)[CH-]C1=O	354.4
fluoro	O=C1CC(C2CC2)CN1F	O=C1[CH-]C(C2CC2)CN1F	358.3
benzyl	O=C1CC(C2CC2)CN1Cc1ccccc1	O=C1[CH-]C(C2CC2)CN1Cc1ccccc1	370.1
cyclopropyl	O=C1CC(C2CC2)CN1C1CC1	O=C1[CH-]C(C2CC2)CN1C1CC1	372.1